Conformers (calculated, isolated molecules, atoms numbered as in the SMILES, hydrogens last, ±0.4 kJ/mol):

**COc1cc(C)ccc1NC(=O)CC(=O)O[C@@H]1CCCCOC1**

conformer	shape	energy above the lowest (kJ/mol)
1	C1-O2-C3-C4 2°; C8-C9-N10-C11 -1°; C9-N10-C11-O12 1°; N10-C11-C13-C14 35°; C11-C13-C14-O15 -51°; hydrogen bond N10-H···O15 2.00 Å	0.0
2	C1-O2-C3-C4 4°; C8-C9-N10-C11 4°; C9-N10-C11-O12 8°; N10-C11-C13-C14 66°; C11-C13-C14-O15 -158°	1.0
3	C1-O2-C3-C4 0°; C8-C9-N10-C11 1°; C9-N10-C11-O12 0°; N10-C11-C13-C14 -28°; C11-C13-C14-O15 38°; hydrogen bond N10-H···O15 1.95 Å	7.3
4	C1-O2-C3-C4 0°; C8-C9-N10-C11 2°; C9-N10-C11-O12 0°; N10-C11-C13-C14 -34°; C11-C13-C14-O15 52°; hydrogen bond N10-H···O15 2.01 Å	8.1
5	C1-O2-C3-C4 -1°; C8-C9-N10-C11 3°; C9-N10-C11-O12 -2°; N10-C11-C13-C14 163°; C11-C13-C14-O15 105°	10.2

**NN[C@@]12CCC[C@@H](S(N)(=O)=O)[C@@H]1N[C@@H](OC(=O)c1cc[nH]c1)S2**

conformer	shape	energy above the lowest (kJ/mol)
1	H24-N1-N2-C3 -158°; N1-N2-C3-C4 65°; C6-C7-S8-N9 -63°; C7-S8-N9-H34 -115°; N13-C14-O15-C16 -167°; N2 on C3 equatorial; S23 on C3 axial; S8 on C7 equatorial; N13 on C12 equatorial; hydrogen bond N13-H···O11 2.10 Å	0.0
2	H24-N1-N2-C3 82°; N1-N2-C3-C4 63°; C6-C7-S8-N9 56°; C7-S8-N9-H34 128°; N13-C14-O15-C16 -169°; hydrogen bond N13-H···O10 2.24 Å	10.1
3	H24-N1-N2-C3 -79°; N1-N2-C3-C4 68°; C6-C7-S8-N9 -67°; C7-S8-N9-H34 119°; N13-C14-O15-C16 -168°; hydrogen bond N13-H···O10 2.24 Å	10.1
4	H24-N1-N2-C3 -77°; N1-N2-C3-C4 66°; C6-C7-S8-N9 54°; C7-S8-N9-H34 -80°; N13-C14-O15-C16 -172°; N2 on C3 axial; S23 on C3 equatorial; S8 on C7 axial; N13 on C12 axial	11.2
5	H24-N1-N2-C3 -82°; N1-N2-C3-C4 66°; C6-C7-S8-N9 -74°; C7-S8-N9-H34 -109°; N13-C14-O15-C16 -171°; N2 on C3 axial; S23 on C3 equatorial; S8 on C7 axial; N13 on C12 axial	26.7